Effects of one substituent, calculated (gas phase, 298.15 K, ±0.5 kcal/mol)

**Bond dissociation enthalpy**

| substituent | molecule | product | bond dissociation enthalpy (kcal/mol) |
| --- | --- | --- | --- |
| methylthio | CSc1ccc(C(C)C)cc1 | CSc1c[c]c(C(C)C)cc1 + [H] | 111.6 |
| tert-butyl | CC(C)c1ccc(C(C)(C)C)cc1 | CC(C)c1[c]cc(C(C)(C)C)cc1 + [H] | 111.6 |
| isopropyl | CC(C)c1ccc(C(C)C)cc1 | CC(C)c1[c]cc(C(C)C)cc1 + [H] | 111.7 |
| cyclopropyl | CC(C)c1ccc(C2CC2)cc1 | CC(C)c1[c]cc(C2CC2)cc1 + [H] | 111.8 |
| methyl | Cc1ccc(C(C)C)cc1 | Cc1c[c]c(C(C)C)cc1 + [H] | 111.8 |
| ethyl | CCc1ccc(C(C)C)cc1 | CCc1c[c]c(C(C)C)cc1 + [H] | 111.8 |
| amino | CC(C)c1ccc(N)cc1 | CC(C)c1[c]cc(N)cc1 + [H] | 111.8 |
| benzyl | CC(C)c1ccc(Cc2ccccc2)cc1 | CC(C)c1[c]cc(Cc2ccccc2)cc1 + [H] | 111.8 |
| aminomethyl | CC(C)c1ccc(CN)cc1 | CC(C)c1[c]cc(CN)cc1 + [H] | 111.8 |
| methoxy | COc1ccc(C(C)C)cc1 | COc1c[c]c(C(C)C)cc1 + [H] | 111.8 |
| H | CC(C)c1ccccc1 (isopropylbenzene) | CC(C)c1[c]cccc1 + [H] | 111.9 |
| mercapto | CC(C)c1ccc(S)cc1 | CC(C)c1[c]cc(S)cc1 + [H] | 111.9 |
| methylperoxy | COOc1ccc(C(C)C)cc1 | COOc1c[c]c(C(C)C)cc1 + [H] | 111.9 |
| hydroxy | CC(C)c1ccc(O)cc1 | CC(C)c1[c]cc(O)cc1 + [H] | 112.0 |
| dimethylphosphoryl | CC(C)c1ccc(P(C)(C)=O)cc1 | CC(C)c1[c]cc(P(C)(C)=O)cc1 + [H] | 112.0 |
| dimethylamino | CC(C)c1ccc(N(C)C)cc1 | CC(C)c1[c]cc(N(C)C)cc1 + [H] | 112.0 |
| formyl | CC(C)c1ccc(C=O)cc1 | CC(C)c1[c]cc(C=O)cc1 + [H] | 112.0 |
| bromo | CC(C)c1ccc(Br)cc1 | CC(C)c1[c]cc(Br)cc1 + [H] | 112.1 |
| acetamido | CC(=O)Nc1ccc(C(C)C)cc1 | CC(=O)Nc1c[c]c(C(C)C)cc1 + [H] | 112.1 |
| chloro | CC(C)c1ccc(Cl)cc1 | CC(C)c1[c]cc(Cl)cc1 + [H] | 112.2 |
| acetyl | CC(=O)c1ccc(C(C)C)cc1 | CC(=O)c1c[c]c(C(C)C)cc1 + [H] | 112.2 |
| ethynyl | C#Cc1ccc(C(C)C)cc1 | C#Cc1c[c]c(C(C)C)cc1 + [H] | 112.2 |
| carbamoyl | CC(C)c1ccc(C(N)=O)cc1 | CC(C)c1[c]cc(C(N)=O)cc1 + [H] | 112.2 |
| nitrosooxy | CC(C)c1ccc(ON=O)cc1 | CC(C)c1[c]cc(ON=O)cc1 + [H] | 112.2 |
| acetoxy | CC(=O)Oc1ccc(C(C)C)cc1 | CC(=O)Oc1c[c]c(C(C)C)cc1 + [H] | 112.2 |
| fluoro | CC(C)c1ccc(F)cc1 | CC(C)c1[c]cc(F)cc1 + [H] | 112.2 |
| methoxycarbonyl | COC(=O)c1ccc(C(C)C)cc1 | COC(=O)c1c[c]c(C(C)C)cc1 + [H] | 112.3 |
| carboxy | CC(C)c1ccc(C(=O)O)cc1 | CC(C)c1[c]cc(C(=O)O)cc1 + [H] | 112.3 |
| phenyl | CC(C)c1ccc(-c2ccccc2)cc1 | CC(C)c1[c]cc(-c2ccccc2)cc1 + [H] | 112.4 |
| hydroxymethyl | CC(C)c1ccc(CO)cc1 | CC(C)c1[c]cc(CO)cc1 + [H] | 112.5 |
| hydroperoxy | CC(C)c1ccc(OO)cc1 | CC(C)c1[c]cc(OO)cc1 + [H] | 112.5 |
| methylsulfonyl | CC(C)c1ccc(S(C)(=O)=O)cc1 | CC(C)c1[c]cc(S(C)(=O)=O)cc1 + [H] | 112.5 |
| vinyl | C=Cc1ccc(C(C)C)cc1 | C=Cc1c[c]c(C(C)C)cc1 + [H] | 112.5 |
| trifluoromethyl | CC(C)c1ccc(C(F)(F)F)cc1 | CC(C)c1[c]cc(C(F)(F)F)cc1 + [H] | 112.5 |
| cyano | CC(C)c1ccc(C#N)cc1 | CC(C)c1[c]cc(C#N)cc1 + [H] | 112.6 |
| nitro | CC(C)c1ccc([N+](=O)[O-])cc1 | CC(C)c1[c]cc([N+](=O)[O-])cc1 + [H] | 112.7 |

| substituent | molecule | product | bond dissociation enthalpy (kcal/mol) |
| --- | --- | --- | --- |
| vinyl | C=CC(C)CCCC | C=C[CH]CCCC + [CH3] | 75.0 |
| phenyl | CCCCC(C)c1ccccc1 | CCCC[CH]c1ccccc1 + [CH3] | 77.3 |
| ethynyl | C#CC(C)CCCC | C#C[CH]CCCC + [CH3] | 78.3 |
| formyl | CCCCC(C)C=O | CCCC[CH]C=O + [CH3] | 79.4 |
| acetyl | CCCCC(C)C(C)=O | CCCC[CH]C(C)=O + [CH3] | 80.6 |
| dimethylamino | CCCCC(C)N(C)C | CCCC[CH]N(C)C + [CH3] | 80.7 |
| cyano | CCCCC(C)C#N | CCCC[CH]C#N + [CH3] | 82.1 |
| methylthio | CCCCC(C)SC | CCCC[CH]SC + [CH3] | 82.2 |
| azido | CCCCC(C)N=[N+]=[N-] | CCCC[CH]N=[N+]=[N-] + [CH3] | 82.5 |
| amino | CCCCC(C)N | CCCC[CH]N + [CH3] | 83.0 |
| methoxycarbonyl | CCCCC(C)C(=O)OC | CCCC[CH]C(=O)OC + [CH3] | 83.1 |
| carboxy | CCCCC(C)C(=O)O | CCCC[CH]C(=O)O + [CH3] | 83.5 |
| carbamoyl | CCCCC(C)C(N)=O | CCCC[CH]C(N)=O + [CH3] | 83.6 |
| mercapto | CCCCC(C)S | CCCC[CH]S + [CH3] | 83.7 |
| acetamido | CCCCC(C)NC(C)=O | CCCC[CH]NC(C)=O + [CH3] | 84.1 |
| tert-butyl | CCCCC(C)C(C)(C)C | CCCC[CH]C(C)(C)C + [CH3] | 85.7 |
| dimethylphosphoryl | CCCCC(C)P(C)(C)=O | CCCC[CH]P(C)(C)=O + [CH3] | 86.0 |
| methoxy | CCCCC(C)OC | CCCC[CH]OC + [CH3] | 86.1 |
| cyclopropyl | CCCCC(C)C1CC1 | CCCC[CH]C1CC1 + [CH3] | 86.7 |
| isopropyl | CCCCC(C)C(C)C | CCCC[CH]C(C)C + [CH3] | 87.1 |
| hydroxy | CCCCC(C)O | CCCC[CH]O + [CH3] | 87.1 |
| ethyl | CCCCC(C)CC | CC[CH]CCCC + [CH3] | 87.4 |
| methyl | CCCCC(C)C | C[CH]CCCC + [CH3] | 87.9 |
| nitro | CCCCC(C)[N+](=O)[O-] | CCCC[CH][N+](=O)[O-] + [CH3] | 88.0 |
| aminomethyl | CCCCC(C)CN | CCCC[CH]CN + [CH3] | 88.5 |
| benzyl | CCCCC(C)Cc1ccccc1 | CCCC[CH]Cc1ccccc1 + [CH3] | 88.6 |
| nitrosooxy | CCCCC(C)ON=O | CCCC[CH]ON=O + [CH3] | 88.7 |
| chloro | CCCCC(C)Cl | CCCC[CH]Cl + [CH3] | 88.8 |
| hydroxymethyl | CCCCC(C)CO | CCCC[CH]CO + [CH3] | 89.3 |
| bromo | CCCCC(C)Br | CCCC[CH]Br + [CH3] | 89.6 |
| acetoxy | CCCCC(C)OC(C)=O | CCCC[CH]OC(C)=O + [CH3] | 90.0 |
| methylsulfonyl | CCCCC(C)S(C)(=O)=O | CCCC[CH]S(C)(=O)=O + [CH3] | 90.2 |
| trifluoromethyl | CCCCC(C)C(F)(F)F | CCCC[CH]C(F)(F)F + [CH3] | 90.8 |
| fluoro | CCCCC(C)F | CCCC[CH]F + [CH3] | 92.4 |

**Oxime formation with NO**

| substituent | molecule | product | reaction enthalpy (kcal/mol) |
| --- | --- | --- | --- |
| cyano | N#CCC(=O)CC(O)Cl | N#CCC(CC(O)Cl)=NO + O | -11.4 |
| 4-nitrophenyl | O=C(Cc1ccc([N+](=O)[O-])cc1)CC(O)Cl | O=[N+]([O-])c1ccc(CC(CC(O)Cl)=NO)cc1 + O | -10.8 |
| 4-methoxyphenyl | COc1ccc(CC(=O)CC(O)Cl)cc1 | COc1ccc(CC(CC(O)Cl)=NO)cc1 + O | -10.3 |
| methoxymethyl | COCCC(=O)CC(O)Cl | COCCC(CC(O)Cl)=NO + O | -9.9 |
| H | CC(=O)CC(O)Cl | CC(CC(O)Cl)=NO + O | -9.8 |
| 2-hydroxyethyl | O=C(CCCO)CC(O)Cl | OCCCC(CC(O)Cl)=NO + O | -7.1 |